Calculated enthalpies of isomers (isolated molecules, 298.15 K)

C12H21N9O3 (±1.4 kJ/mol)

isomer,enthalpy above the lowest of these (kJ/mol)
CC(=O)N(CCO)[C@@H]1C[C@@]2(NC(=O)c3nnn[nH]3)[C@@H]1[C@H](NN)N2C,0.0
CC(=O)N(CCO)[C@@H]1C[C@@]2(NC(=O)c3nnn[nH]3)[C@@H]1[C@@H](NN)N2C,18.6

C16H23NO2S (±1.3 kJ/mol)

isomer,enthalpy above the lowest of these (kJ/mol)
CS(=O)(=O)[C@@]1(CCCc2ccccc2)CC[C@H]2N[C@H]2C1,0.0
CS(=O)(=O)[C@@]1(CCCc2ccccc2)CC[C@@H]2N[C@@H]2C1,10.5
CS(=O)(=O)[C@@]1(CCCc2ccccc2)CC[C@H]2N[C@@H]2C1,153.5

C14H17NO3 (±1.2 kJ/mol)

isomer,enthalpy above the lowest of these (kJ/mol)
C=C[C@@H](OC/C=C/CC)c1ccc([N+](=O)[O-])cc1,0.0
C=C[C@@H](OC/C=C\CC)c1ccc([N+](=O)[O-])cc1,2.9

C11H18F2OS (±3 kJ/mol)

isomer,enthalpy above the lowest of these (kJ/mol)
FC(F)C[C@@H]1CCO[C@H]2CCSC[C@@H]2C1,0.0
COC(F)(F)[C@@]1(CC2CCC2)CCSC1,49.2

C9H14F3NO (±1 kJ/mol)

isomer,enthalpy above the lowest of these (kJ/mol)
C=C[C@@H](CN)C[C@H](C=C)OC(F)(F)F,0.0
C=C[C@@H](CN)C[C@@H](C=C)OC(F)(F)F,0.8

C13H25N3O3S2 (±1.3 kJ/mol)

isomer,enthalpy above the lowest of these (kJ/mol)
CC(C)(C)[C@@H]1N[C@@H](C(=O)NC2CCCC2)[C@H](S(N)(=O)=O)S1,0.0
CC(C)(C)[C@@H]1N[C@H](C(=O)NC2CCCC2)[C@H](S(N)(=O)=O)S1,4.2
CC(C)(C)[C@@H]1N[C@H](C(=O)NC2CCCC2)[C@@H](S(N)(=O)=O)S1,5.1
CC(C)(C)[C@@H]1N[C@@H](C(=O)NC2CCCC2)[C@@H](S(N)(=O)=O)S1,13.3